Heats of reaction (computed, gas phase, 298.15 K, machine-learned potential, ±0.7 kcal/mol)

reaction	type	ΔH (kcal/mol)	Gibbs energy of reaction (kcal/mol)
ClC1C=C(c2ccncc2)C1 + chlorine, ClCl → Clc1cc(C2=CC(Cl)C2)ccn1 + hydrogen chloride, Cl	chlorination of the aromatic ring	-30.6	-30.0
CCC1CC(=O)N(N(C)C)C1 + chlorine, ClCl → CCC1CC(=O)N(N(C)CCl)C1 + hydrogen chloride, Cl	chlorination of a saturated carbon	-31.2	-30.5